**Calculated bond strengths (isolated molecules, 298.15 K, machine-learned potential, ±0.02 eV)**

COCCN=CC(C)=O

bond,radicals formed,bond dissociation enthalpy (eV)
C-O,[CH3] (methyl radical) + CC(=O)C=NCC[O],3.653
C-O,C[O] (methoxy radical) + [CH2]CN=CC(C)=O,3.756
C-C,[CH2]OC + [CH2]N=CC(C)=O,3.123
C-N,[CH2]COC + CC(=O)C=[N],3.341
C-C,[CH]=NCCOC + C[C]=O (acetyl radical),3.635
C-C,COCCN=C[C]=O + [CH3] (methyl radical),3.834
C-H,[CH2]OCCN=CC(C)=O + [H] (hydrogen atom),4.183
C-H,CO[CH]CN=CC(C)=O + [H] (hydrogen atom),4.132
C-H,COC[CH]N=CC(C)=O + [H] (hydrogen atom),3.627
C-H,COCCN=[C]C(C)=O + [H] (hydrogen atom),4.220
C-H,[CH2]C(=O)C=NCCOC + [H] (hydrogen atom),4.154

COCCN=C[SiH3]

bond,radicals formed,bond dissociation enthalpy (eV)
C-O,[CH3] (methyl radical) + [O]CCN=C[SiH3],3.637
C-O,C[O] (methoxy radical) + [CH2]CN=C[SiH3],3.749
C-C,[CH2]OC + [CH2]N=C[SiH3],3.190
C-N,[CH2]COC + [N]=C[SiH3],3.050
C-Si,[CH]=NCCOC + [SiH3],3.536
C-H,[CH2]OCCN=C[SiH3] + [H] (hydrogen atom),4.173
C-H,CO[CH]CN=C[SiH3] + [H] (hydrogen atom),4.129
C-H,COC[CH]N=C[SiH3] + [H] (hydrogen atom),3.709
C-H,COCCN=[C][SiH3] + [H] (hydrogen atom),3.895
Si-H,COCCN=C[SiH2] + [H] (hydrogen atom),3.905

COCN=CC(N)=O

bond,radicals formed,bond dissociation enthalpy (eV)
C-O,[CH3] (methyl radical) + NC(=O)C=NC[O],3.617
C-O,C[O] (methoxy radical) + [CH2]N=CC(N)=O,3.212
C-N,[CH2]OC + [N]=CC(N)=O,3.316
C-C,[CH]=NCOC + N[C]=O,3.862
C-N,COCN=C[C]=O + [NH2] (amino radical),4.507
C-H,[CH2]OCN=CC(N)=O + [H] (hydrogen atom),4.190
C-H,CO[CH]N=CC(N)=O + [H] (hydrogen atom),3.237
C-H,COCN=[C]C(N)=O + [H] (hydrogen atom),4.432
N-H,COCN=CC([NH])=O + [H] (hydrogen atom),5.030

COCN=CC1CCC1

bond,radicals formed,bond dissociation enthalpy (eV)
C-O,[CH3] (methyl radical) + [O]CN=CC1CCC1,3.547
C-O,C[O] (methoxy radical) + [CH2]N=CC1CCC1,3.281
C-N,[CH2]OC + [N]=CC1CCC1,3.189
C-C,[CH]=NCOC + [CH]1CCC1,3.958
C-H,[CH2]OCN=CC1CCC1 + [H] (hydrogen atom),4.195
C-H,CO[CH]N=CC1CCC1 + [H] (hydrogen atom),3.472
C-H,COCN=[C]C1CCC1 + [H] (hydrogen atom),4.175
C-H,COCN=C[C]1CCC1 + [H] (hydrogen atom),3.753
C-H,COCN=CC1[CH]CC1 + [H] (hydrogen atom),4.364
C-H,COCN=CC1C[CH]C1 + [H] (hydrogen atom),4.342

COCN=CCC(C)=O

bond,radicals formed,bond dissociation enthalpy (eV)
C-O,[CH3] (methyl radical) + CC(=O)CC=NC[O],3.558
C-O,C[O] (methoxy radical) + [CH2]N=CCC(C)=O,3.271
C-N,[CH2]OC + CC(=O)CC=[N],3.208
C-C,[CH]=NCOC + [CH2]C(C)=O,3.643
C-C,[CH2]C=NCOC + C[C]=O (acetyl radical),3.093
C-C,COCN=CC[C]=O + [CH3] (methyl radical),3.688
C-H,[CH2]OCN=CCC(C)=O + [H] (hydrogen atom),4.215
C-H,CO[CH]N=CCC(C)=O + [H] (hydrogen atom),3.452
C-H,COCN=[C]CC(C)=O + [H] (hydrogen atom),4.185
C-H,COCN=C[CH]C(C)=O + [H] (hydrogen atom),3.685
C-H,[CH2]C(=O)CC=NCOC + [H] (hydrogen atom),4.184

COc1ccc(C=NCF)cc1

bond,radicals formed,bond dissociation enthalpy (eV)
C-O,[CH3] (methyl radical) + [O]c1ccc(C=NCF)cc1,2.784
C-O,C[O] (methoxy radical) + FCN=Cc1cc[c]cc1,4.449
C-C,COc1cc[c]cc1 + [CH]=NCF,4.800
C-N,COc1ccc(C=[N])cc1 + [CH2]F,3.593
C-F,[CH2]N=Cc1ccc(OC)cc1 + [F] (fluorine atom),4.361
C-H,[CH2]Oc1ccc(C=NCF)cc1 + [H] (hydrogen atom),4.244
C-H,COc1[c]cc(C=NCF)cc1 + [H] (hydrogen atom),4.882
C-H,COc1c[c]c(C=NCF)cc1 + [H] (hydrogen atom),4.957
C-H,COc1ccc([C]=NCF)cc1 + [H] (hydrogen atom),4.366
C-H,COc1ccc(C=N[CH]F)cc1 + [H] (hydrogen atom),3.489